# Isomers of C52 with a closed shell (machine-learned potential, ±0.17 eV), computed

C52 no. 82: pairs of pentagons that share an edge 10; roundness (shortest over longest axis) 0.66; energy above the lowest C52 cage with a closed shell 4.85 eV. C52 no. 244: pairs of pentagons that share an edge 10; roundness (shortest over longest axis) 0.77; energy above the lowest C52 cage with a closed shell 4.09 eV. C52 no. 373: pairs of pentagons that share an edge 8; roundness (shortest over longest axis) 0.81; energy above the lowest C52 cage with a closed shell 2.87 eV. C52 no. 341: pairs of pentagons that share an edge 8; roundness (shortest over longest axis) 0.74; energy above the lowest C52 cage with a closed shell 2.97 eV. C52 no. 45: pairs of pentagons that share an edge 14; roundness (shortest over longest axis) 0.63; energy above the lowest C52 cage with a closed shell 7.83 eV. C52 no. 234: pairs of pentagons that share an edge 11; roundness (shortest over longest axis) 0.72; energy above the lowest C52 cage with a closed shell 5.69 eV. C52 no. 222: pairs of pentagons that share an edge 9; roundness (shortest over longest axis) 0.81; energy above the lowest C52 cage with a closed shell 3.20 eV. C52 no. 401: pairs of pentagons that share an edge 7; roundness (shortest over longest axis) 0.82; energy above the lowest C52 cage with a closed shell 2.26 eV.